## Calculated bond lengths and angles of O=C(CCc1cnco1)[C@@H]1CCc2nc3cnnnc3nc2C1 (isolated molecules, atoms numbered as in the SMILES, hydrogens last)

{"bond": "O1=C2", "length_angstrom": 1.212}
{"bond": "C2-C3", "length_angstrom": 1.516}
{"bond": "C3-C4", "length_angstrom": 1.527}
{"bond": "C4-C5", "length_angstrom": 1.483}
{"bond": "C5:C6", "length_angstrom": 1.351}
{"bond": "C6:N7", "length_angstrom": 1.393}
{"bond": "N7:C8", "length_angstrom": 1.287}
{"bond": "C8:O9", "length_angstrom": 1.355}
{"bond": "C2-C10", "length_angstrom": 1.515}
{"bond": "C10-C11", "length_angstrom": 1.538}
{"bond": "C11-C12", "length_angstrom": 1.524}
{"bond": "C12-C13", "length_angstrom": 1.503}
{"bond": "C13:N14", "length_angstrom": 1.311}
{"bond": "N14:C15", "length_angstrom": 1.358}
{"bond": "C15:C16", "length_angstrom": 1.407}
{"bond": "C16:N17", "length_angstrom": 1.310}
{"bond": "N17:N18", "length_angstrom": 1.369}
{"bond": "N18:N19", "length_angstrom": 1.288}
{"bond": "N19:C20", "length_angstrom": 1.365}
{"bond": "C20:N21", "length_angstrom": 1.355}
{"bond": "N21:C22", "length_angstrom": 1.310}
{"bond": "C22-C23", "length_angstrom": 1.504}
{"bond": "O9:C5", "length_angstrom": 1.375}
{"bond": "C23-C10", "length_angstrom": 1.522}
{"bond": "C22:C13", "length_angstrom": 1.443}
{"bond": "C20:C15", "length_angstrom": 1.390}

{"angle": "O1-C2-C3", "value_degrees": 121.3}
{"angle": "O1-C2-C10", "value_degrees": 121.4}
{"angle": "C3-C2-C10", "value_degrees": 117.2}
{"angle": "C2-C3-C4", "value_degrees": 112.0}
{"angle": "C3-C4-C5", "value_degrees": 111.8}
{"angle": "C4-C5-C6", "value_degrees": 135.3}
{"angle": "C4-C5-O9", "value_degrees": 117.4}
{"angle": "C6-C5-O9", "value_degrees": 107.3}
{"angle": "C5-C6-N7", "value_degrees": 109.6}
{"angle": "C6-N7-C8", "value_degrees": 103.9}
{"angle": "N7-C8-O9", "value_degrees": 114.9}
{"angle": "C8-O9-C5", "value_degrees": 104.3}
{"angle": "C2-C10-C11", "value_degrees": 109.1}
{"angle": "C2-C10-C23", "value_degrees": 111.6}